Molecules in contact, computed (isolated molecules, best geometry found, against the relaxed molecules far apart, ±0.4 kJ/mol)

pair: energy gained on contact (kJ/mol)
butane, CCCC with butane, CCCC: 9
S=C(S)CCl with ethylene, C=C: 11
CCC(Br)CC with pyridine, c1ccncc1: 17
guanidinium, NC(N)=[NH2+] with methane, C: 17
COCC(=O)Cl with dimethyl ether, COC: 25
CC(=S)B(O)O with tetrahydrofuran, C1CCOC1: 31
CS[C@@H]1C=C1Br with acetic acid, CC(=O)O: 33
C/N=N/COC with hydrogen fluoride, F: 42

14
S=C(S)CCl and C=C, energy gained on contact 11 kJ/mol
S -2.3481 0.7476 1.3722
C -1.0331 1.2650 0.5667
S 0.3640 1.8076 1.4311
C -0.9825 1.1397 -0.9364
Cl -0.1270 2.4606 -1.7772
H 1.0926 2.1820 0.3680
H -0.4611 0.2160 -1.1817
H -1.9961 1.1105 -1.3182
C 0.4112 -1.9918 0.6459
C 1.4166 -1.6498 -0.1571
H -0.1944 -2.8652 0.4496
H 0.1678 -1.4089 1.5234
H 2.0259 -0.7802 0.0465
H 1.6642 -2.2331 -1.0327